**Calculated bond dissociation enthalpy by substituent (gas phase, 298.15 K, from a machine-learned potential, ±2 kJ/mol)**

substituent    molecule               product                        bond dissociation enthalpy (kJ/mol)
fluoro         CN(C)c1ccc(F)cc1       CN(C)c1c[c]c(F)cc1 + [H]       480
bromo          CN(C)c1ccc(Br)cc1      CN(C)c1c[c]c(Br)cc1 + [H]      475
ethyl          CCc1ccc(N(C)C)cc1      CCc1[c]cc(N(C)C)cc1 + [H]      469
acetyl         CC(=O)c1ccc(N(C)C)cc1  CC(=O)c1[c]cc(N(C)C)cc1 + [H]  466
hydroxymethyl  CN(C)c1ccc(CO)cc1      CN(C)c1c[c]c(CO)cc1 + [H]      470
ethynyl        C#Cc1ccc(N(C)C)cc1     C#Cc1[c]cc(N(C)C)cc1 + [H]     474
isopropyl      CC(C)c1ccc(N(C)C)cc1   CC(C)c1[c]cc(N(C)C)cc1 + [H]   469
amino          CN(C)c1ccc(N)cc1       CN(C)c1c[c]c(N)cc1 + [H]       472

substituent        molecule                 product                           bond dissociation enthalpy (kJ/mol)
cyclopropyl        Cc1ccc(COCC2CC2)cc1      Cc1ccc(CO[CH]C2CC2)cc1 + [H]      393
trifluoromethoxy   Cc1ccc(COCOC(F)(F)F)cc1  Cc1ccc(CO[CH]OC(F)(F)F)cc1 + [H]  415
trifluoromethyl    Cc1ccc(COCC(F)(F)F)cc1   Cc1ccc(CO[CH]C(F)(F)F)cc1 + [H]   402
dimethylphosphino  Cc1ccc(COCP(C)C)cc1      Cc1ccc(CO[CH]P(C)C)cc1 + [H]      385
benzyl             Cc1ccc(COCCc2ccccc2)cc1  Cc1ccc(CO[CH]Cc2ccccc2)cc1 + [H]  398
H                  COCc1ccc(C)cc1           [CH2]OCc1ccc(C)cc1 + [H]          404

substituent      molecule                        product                                 bond dissociation enthalpy (kJ/mol)
methoxy          COc1ccc2nc(C(C)C)[nH]c2c1       COc1[c]cc2nc(C(C)C)[nH]c2c1 + [H]       473
methoxycarbonyl  COC(=O)c1ccc2nc(C(C)C)[nH]c2c1  COC(=O)c1[c]cc2nc(C(C)C)[nH]c2c1 + [H]  476
mercapto         CC(C)c1nc2ccc(S)cc2[nH]1        CC(C)c1nc2c[c]c(S)cc2[nH]1 + [H]        473
isopropyl        CC(C)c1ccc2nc(C(C)C)[nH]c2c1    CC(C)c1[c]cc2nc(C(C)C)[nH]c2c1 + [H]    470
acetoxy          CC(=O)Oc1ccc2nc(C(C)C)[nH]c2c1  CC(=O)Oc1[c]cc2nc(C(C)C)[nH]c2c1 + [H]  480
dimethylamino    CC(C)c1nc2ccc(N(C)C)cc2[nH]1    CC(C)c1nc2c[c]c(N(C)C)cc2[nH]1 + [H]    465
aminomethyl      CC(C)c1nc2ccc(CN)cc2[nH]1       CC(C)c1nc2c[c]c(CN)cc2[nH]1 + [H]       472
ethynyl          C#Cc1ccc2nc(C(C)C)[nH]c2c1      C#Cc1[c]cc2nc(C(C)C)[nH]c2c1 + [H]      478